## Enthalpies of isomers of C10H17O2P, computed (isolated molecules, 298.15 K, from a machine-learned potential, ±0.02 eV)

isomer: ΔH relative to the lowest isomer listed (eV)
CC(=O)C[C@@H]1CC[C@@H](P(C)C)C1=O: 0.000
CP(C)CC(=O)/C=C(\O)C1CCC1: 0.901
CP(C)CC(=O)C(=O)CC1CCC1: 1.176
CC#CC[C@@H](C)OC(=O)CP(C)C: 1.231
CC#CCC(=O)O[C@@H](C)CP(C)C: 1.430
C=C(CO/C=C/P(C)C)CC(C)=O: 1.665
C=C[C@@H](CC(C)=O)O/C=C/P(C)C: 1.684
CP(C)[C@@H](O)/C=C\C(=O)C1CCC1: 1.735
C=C[C@@H](O/C=C\CC(C)=O)P(C)C: 1.824
C=CO[C@@H](/C=C/CC(C)=O)P(C)C: 1.848